Distorted molecules, computed positions (Å), displacements from the relaxed shape (Å), forces (kcal/mol/Å, ±0.2) and work on the way back, half of force times distance (kcal/mol). Atoms in the order of the SMILES, hydrogens last

## CC(=O)O[C@@H]1C[C@@H]1/C=C/O

| atom | x (Å) | y (Å) | z (Å) | dx (Å) | dy (Å) | dz (Å) | Fx (kcal/mol/Å) | Fy (kcal/mol/Å) | Fz (kcal/mol/Å) | work (kcal/mol) |
| --- | --- | --- | --- | --- | --- | --- | --- | --- | --- | --- |
| C1 | -0.371 | 0.224 | 2.855 | 0.018 | -0.054 | -0.034 | -7.3 | 123.9 | 80.7 | 4.8 |
| C2 | -0.969 | -0.150 | 1.701 | 0.005 | 0.055 | 0.104 | 25.5 | -84.5 | -146.9 | 9.9 |
| O3 | -2.002 | 0.159 | 1.228 | 0.062 | 0.089 | 0.058 | -30.0 | 8.4 | -5.1 | 0.7 |
| O4 | -0.059 | -1.052 | 0.942 | 0.040 | -0.046 | -0.007 | -37.9 | 29.4 | 57.3 | 1.6 |
| C5 | -0.592 | -1.480 | -0.242 | -0.055 | -0.018 | 0.069 | 30.3 | -17.4 | -55.0 | 2.6 |
| C6 | 0.561 | -1.721 | -1.252 | 0.004 | -0.037 | 0.044 | 24.6 | -89.7 | -16.7 | -1.3 |
| C7 | -0.292 | -0.602 | -1.460 | 0.115 | -0.067 | 0.024 | -112.6 | 104.4 | -3.5 | 10.0 |
| C8 | 0.033 | 0.957 | -1.098 | 0.031 | 0.084 | 0.190 | 61.5 | -117.6 | -65.1 | 10.2 |
| C9 | 1.304 | 1.315 | -1.444 | 0.051 | 0.006 | -0.020 | -129.6 | 42.7 | 53.3 | 3.7 |
| O10 | 1.611 | 2.591 | -1.247 | -0.064 | -0.001 | 0.002 | 42.4 | 60.6 | -8.7 | 1.4 |
| H11 | 0.476 | 0.897 | 2.722 | 0.016 | -0.029 | 0.048 | -1.9 | 1.5 | -12.1 | 0.3 |
| H12 | -1.209 | 0.857 | 3.290 | -0.068 | 0.033 | -0.156 | 31.4 | -18.8 | 12.6 | 2.4 |
| H13 | 0.008 | -0.504 | 3.444 | 0.029 | 0.060 | -0.026 | 14.1 | -57.3 | 43.2 | 2.1 |
| H14 | -1.428 | -2.185 | -0.265 | -0.042 | -0.059 | -0.004 | 6.1 | 11.4 | 6.9 | 0.5 |
| H15 | 0.539 | -2.694 | -1.969 | 0.050 | -0.164 | -0.008 | -2.1 | 60.0 | 39.3 | 5.1 |
| H16 | 1.551 | -1.556 | -0.815 | 0.002 | -0.110 | 0.130 | -8.7 | -0.5 | -4.9 | 0.3 |
| H17 | -1.213 | -0.615 | -2.215 | -0.041 | 0.072 | 0.020 | 54.9 | -7.4 | 30.0 | 1.1 |
| H18 | -0.761 | 1.641 | -1.052 | 0.022 | 0.067 | -0.034 | -20.3 | 15.6 | 14.0 | -0.1 |
| H19 | 2.023 | 0.721 | -1.836 | -0.050 | 0.059 | -0.139 | 50.0 | -37.3 | -17.1 | 1.2 |
| H20 | 0.866 | 3.210 | -1.118 | -0.050 | 0.071 | -0.089 | 9.8 | -27.5 | -2.0 | 1.1 |

Sum of the work: 57.5 kcal/mol. Energy above the relaxed shape: 58.6 kcal/mol

## Fc1ccc(-c2cccc(S)c2)cc1

| atom | x (Å) | y (Å) | z (Å) | dx (Å) | dy (Å) | dz (Å) | Fx (kcal/mol/Å) | Fy (kcal/mol/Å) | Fz (kcal/mol/Å) | work (kcal/mol) |
| --- | --- | --- | --- | --- | --- | --- | --- | --- | --- | --- |
| F1 | 2.321 | 0.354 | 4.509 | 0.014 | 0.015 | 0.010 | -19.4 | 1.0 | -47.4 | 0.4 |
| C2 | 1.637 | 0.281 | 3.203 | -0.033 | 0.051 | -0.119 | 102.1 | 14.8 | 214.7 | 14.1 |
| C3 | 2.396 | 0.123 | 2.205 | -0.018 | 0.089 | 0.031 | 146.4 | -31.6 | -116.3 | 4.5 |
| C4 | 1.770 | -0.064 | 1.013 | 0.024 | 0.015 | 0.051 | -51.4 | 8.3 | -23.8 | 1.2 |
| C5 | 0.379 | 0.017 | 0.921 | 0.026 | 0.014 | 0.027 | -37.4 | -12.4 | -10.9 | 0.7 |
| C6 | -0.418 | -0.181 | -0.453 | -0.069 | -0.064 | -0.050 | 120.0 | 61.2 | 83.6 | 8.2 |
| C7 | -1.562 | -0.854 | -0.482 | -0.007 | -0.042 | 0.023 | -70.3 | -38.9 | -14.7 | -0.9 |
| C8 | -2.213 | -0.915 | -1.727 | -0.013 | 0.002 | 0.003 | -23.2 | -17.2 | -34.5 | -0.1 |
| C9 | -1.644 | -0.349 | -2.928 | 0.014 | -0.012 | -0.058 | 25.4 | -15.3 | 131.3 | 3.5 |
| C10 | -0.426 | 0.314 | -2.786 | 0.030 | -0.048 | -0.008 | -11.9 | 3.0 | 30.8 | 0.4 |
| S11 | 0.243 | 1.116 | -4.122 | -0.064 | -0.023 | 0.044 | 40.1 | 27.6 | -22.1 | 2.1 |
| C12 | 0.194 | 0.483 | -1.511 | 0.004 | 0.012 | 0.037 | -24.5 | -19.0 | -45.0 | 1.0 |
| C13 | -0.320 | 0.210 | 2.138 | 0.042 | 0.009 | 0.061 | -67.3 | -10.2 | -73.2 | 3.7 |
| C14 | 0.374 | 0.280 | 3.319 | 0.084 | -0.037 | 0.020 | -183.6 | 19.4 | 11.1 | 8.0 |
| H15 | 3.534 | -0.010 | 2.222 | 0.045 | 0.029 | -0.016 | -45.7 | 10.7 | 10.4 | 1.0 |
| H16 | 2.255 | -0.248 | 0.120 | -0.060 | 0.009 | 0.061 | 31.9 | -8.7 | -33.0 | 2.0 |
| H17 | -1.983 | -1.355 | 0.426 | -0.010 | -0.063 | 0.057 | 10.3 | 13.1 | -24.5 | 1.2 |
| H18 | -3.187 | -1.493 | -1.816 | -0.058 | -0.028 | -0.012 | 30.7 | 20.6 | 2.7 | 1.2 |
| H19 | -2.099 | -0.381 | -3.822 | 0.067 | 0.048 | -0.001 | -38.8 | -7.3 | -66.6 | 1.4 |
| H20 | -0.622 | 0.831 | -5.074 | 0.027 | -0.011 | -0.024 | -11.7 | -6.8 | -3.3 | 0.1 |
| H21 | 1.107 | 1.076 | -1.429 | -0.001 | 0.036 | 0.046 | -9.3 | -7.0 | 4.2 | 0.0 |
| H22 | -1.500 | 0.262 | 1.969 | -0.061 | -0.025 | -0.073 | 61.8 | -0.8 | 26.1 | 2.8 |
| H23 | -0.268 | 0.450 | 4.192 | -0.015 | -0.029 | -0.025 | 26.0 | -4.6 | 0.6 | 0.1 |

Sum of the work: 56.5 kcal/mol. Energy above the relaxed shape: 56.9 kcal/mol